Calculated reaction enthalpies from bond strengths (isolated molecules, 298.15 K, bond dissociation enthalpies in kJ/mol, ±2 kJ/mol):

CCC(C)O[N+](=O)[O-] + hydrogen peroxide (OO) -> methanol (CO) + CC(CO)O[N+](=O)[O-]; broken C-C in CCC(C)O[N+](=O)[O-] 380.0, O-O in hydrogen peroxide (OO) 209.5; formed C-O in methanol (CO) 384.1, C-O in CC(CO)O[N+](=O)[O-] 398.8; ΔH 589.5 - 782.9 = -193.4 kJ/mol

CCCCO[N+](=O)[O-] + hydrogen chloride (Cl) -> CC(Cl)CCO[N+](=O)[O-] + hydrogen ([H][H]); broken C-H in CCCCO[N+](=O)[O-] 414.8, Cl-H in hydrogen chloride (Cl) 431.1; formed C-Cl in CC(Cl)CCO[N+](=O)[O-] 358.3, H-H in hydrogen ([H][H]) 435.4; ΔH 845.9 - 793.7 = 52.2 kJ/mol

CN(C)CCO[N+](=O)[O-] + hydrogen bromide (Br) -> CN(C)C(Br)CO[N+](=O)[O-] + hydrogen ([H][H]); broken C-H in CN(C)CCO[N+](=O)[O-] 374.0, Br-H in hydrogen bromide (Br) 364.7; formed C-Br in CN(C)C(Br)CO[N+](=O)[O-] 278.4, H-H in hydrogen ([H][H]) 435.4; ΔH 738.7 - 713.8 = 24.9 kJ/mol

COC(=O)CCO[N+](=O)[O-] + methane (C) -> dimethyl ether (COC) + O=CCCO[N+](=O)[O-]; broken O-C in COC(=O)CCO[N+](=O)[O-] 424.3, C-H in methane (C) 438.0; formed O-C in dimethyl ether (COC) 349.5, C-H in O=CCCO[N+](=O)[O-] 377.0; ΔH 862.3 - 726.5 = 135.8 kJ/mol

O=CCCO[N+](=O)[O-] + methane (C) -> propanal (CCC=O) + methyl nitrate (CO[N+](=O)[O-]); broken C-C in O=CCCO[N+](=O)[O-] 345.3, C-H in methane (C) 438.0; formed C-C in propanal (CCC=O) 349.2, C-H in methyl nitrate (CO[N+](=O)[O-]) 419.3; ΔH 783.3 - 768.5 = 14.8 kJ/mol